## Conformers of CC#C/C=C/C=C\C=C/N(C)C (computed, isolated molecules, atoms numbered as in the SMILES, hydrogens last, ±0.4 kJ/mol)

conformer: shape | energy above the lowest (kJ/mol)
1: C4-C5-C6-C7 -179°; C6-C7-C8-C9 -171°; C8-C9-N10-C11 61° | 0.00
2: C4-C5-C6-C7 -179°; C6-C7-C8-C9 43°; C8-C9-N10-C11 172° | 4.47
3: C4-C5-C6-C7 -180°; C6-C7-C8-C9 45°; C8-C9-N10-C11 35° | 4.56
4: C4-C5-C6-C7 -177°; C6-C7-C8-C9 48°; C8-C9-N10-C11 -151° | 5.74
5: C4-C5-C6-C7 30°; C6-C7-C8-C9 -167°; C8-C9-N10-C11 56° | 12.07